**Computed enthalpies of isomers (gas phase, 298.15 K)**

C13H16ClN3O2 (±0.04 eV):

| isomer | ΔH relative to the lowest isomer listed (eV) |
| --- | --- |
| COc1ncc(Oc2cc(N(C)C)cc(Cl)c2C)[nH]1 | 0.000 |
| C/C=C/n1nc(OCC)c2c(C)cnc(OCCl)c21 | 0.095 |

C8H6F4 (±0.02 eV):

| isomer | ΔH relative to the lowest isomer listed (eV) |
| --- | --- |
| FCc1ccc(C(F)(F)F)cc1 | 0.000 |
| F[C@H](c1ccccc1)C(F)(F)F | 0.001 |

C13H8BrF3 (±0.03 eV):

| isomer | ΔH relative to the lowest isomer listed (eV) |
| --- | --- |
| FC(F)(F)c1ccc(-c2ccc(Br)cc2)cc1 | 0.000 |
| FC(F)(F)c1c(Br)cccc1-c1ccccc1 | 0.436 |

C7H9NO3 (±0.009 eV):

| isomer | ΔH relative to the lowest isomer listed (eV) |
| --- | --- |
| CC(=O)O/C=C(\O)CCC#N | 0.000 |
| CC(=O)O/C=C(/O)CCC#N | 0.119 |